**Tautomers (calculated, isolated molecules, 298.15 K, ±0.4 kcal/mol)**

| tautomer A | tautomer B | ΔH (A to B) (kcal/mol) | ΔG (A to B) (kcal/mol) |
| --- | --- | --- | --- |
| N#Cc1nc(O)co1 | N#CC1=NC(=O)CO1 | -1.6 | -1.7 |
| NC(=O)c1coc(F)n1 | N=C(O)c1coc(F)n1 | 12.5 | 12.9 |
| NC(=O)c1coc(N)n1 | N=C(O)c1coc(=N)[nH]1 | 27.3 | 27.3 |
| NC(=O)c1coc(N)n1 | N=c1[nH]c(C(N)=O)co1 | 12.2 | 11.7 |
| NC(=O)c1coc(N)n1 | N=C(O)c1coc(N)n1 | 12.2 | 12.7 |
| NC(=O)c1coc(O)n1 | N=C(O)c1coc(=O)[nH]1 | 4.9 | 5.2 |
| NC(=O)c1coc(O)n1 | N=C(O)c1coc(O)n1 | 12.1 | 12.6 |
| NC(=O)c1nc(N)co1 | N=C(O)c1nc(N)co1 | 12.6 | 13.1 |
| NC(=O)c1nc(S)co1 | N=C(O)C1=NC(=S)CO1 | 17.9 | 19.1 |
| NC(=O)c1nc(S)co1 | NC(=O)C1=NC(=S)CO1 | 5.8 | 6.5 |
| NC(=O)c1ncco1 | N=C(O)c1ncco1 | 12.9 | 13.3 |
| NCc1coc(N)n1 | N=c1[nH]c(CN)co1 | 9.1 | 9.2 |
| NCc1coc(O)n1 | NCc1coc(=O)[nH]1 | -10.3 | -10.3 |
| NCc1coc(S)n1 | NCc1coc(=S)[nH]1 | -2.8 | -2.2 |
| NCc1nc(O)co1 | NCC1=NC(=O)CO1 | -7.4 | -7.5 |
| NCc1nc(S)co1 | NCC1=NC(=S)CO1 | 2.6 | 3.2 |